Bond dissociation enthalpy by substituent (calculated, isolated molecules, 298.15 K, ±2 kJ/mol)

substituent,molecule,product,bond dissociation enthalpy (kJ/mol)
vinyl,C=CCNS(=O)(=O)CC(C)(C)C,C=C[CH]NS(=O)(=O)CC(C)(C)C + [H],333.8
ethynyl,C#CCNS(=O)(=O)CC(C)(C)C,C#C[CH]NS(=O)(=O)CC(C)(C)C + [H],351.8
phenyl,CC(C)(C)CS(=O)(=O)NCc1ccccc1,CC(C)(C)CS(=O)(=O)N[CH]c1ccccc1 + [H],353.5
nitro,CC(C)(C)CS(=O)(=O)NC[N+](=O)[O-],CC(C)(C)CS(=O)(=O)N[CH][N+](=O)[O-] + [H],377.7
dimethylamino,CN(C)CNS(=O)(=O)CC(C)(C)C,CN(C)[CH]NS(=O)(=O)CC(C)(C)C + [H],384.6
mercapto,CC(C)(C)CS(=O)(=O)NCS,CC(C)(C)CS(=O)(=O)N[CH]S + [H],387.0
methylthio,CSCNS(=O)(=O)CC(C)(C)C,CS[CH]NS(=O)(=O)CC(C)(C)C + [H],387.2
cyclopropyl,CC(C)(C)CS(=O)(=O)NCC1CC1,CC(C)(C)CS(=O)(=O)N[CH]C1CC1 + [H],393.7
acetamido,CC(=O)NCNS(=O)(=O)CC(C)(C)C,CC(=O)N[CH]NS(=O)(=O)CC(C)(C)C + [H],394.0
tert-butyl,CC(C)(C)CNS(=O)(=O)CC(C)(C)C,CC(C)(C)[CH]NS(=O)(=O)CC(C)(C)C + [H],397.2
isopropyl,CC(C)CNS(=O)(=O)CC(C)(C)C,CC(C)[CH]NS(=O)(=O)CC(C)(C)C + [H],397.4
acetoxy,CC(=O)OCNS(=O)(=O)CC(C)(C)C,CC(=O)O[CH]NS(=O)(=O)CC(C)(C)C + [H],418.4

substituent,molecule,product,bond dissociation enthalpy (kJ/mol)
4-aminophenyl,Nc1ccc(-c2ccc([N+](=O)[O-])s2)cc1,Nc1ccc(-c2c[c]c([N+](=O)[O-])s2)cc1 + [H],494.2
isopropyl,CC(C)c1ccc([N+](=O)[O-])s1,CC(C)c1c[c]c([N+](=O)[O-])s1 + [H],494.3
phenyl,O=[N+]([O-])c1ccc(-c2ccccc2)s1,O=[N+]([O-])c1[c]cc(-c2ccccc2)s1 + [H],494.9
2-oxopropyl,CC(=O)Cc1ccc([N+](=O)[O-])s1,CC(=O)Cc1c[c]c([N+](=O)[O-])s1 + [H],495.0
bromo,O=[N+]([O-])c1ccc(Br)s1,O=[N+]([O-])c1[c]cc(Br)s1 + [H],495.2
H,2-nitrothiophene (O=[N+]([O-])c1cccs1),O=[N+]([O-])c1[c]ccs1 + [H],495.4
vinyl,C=Cc1ccc([N+](=O)[O-])s1,C=Cc1c[c]c([N+](=O)[O-])s1 + [H],495.6

substituent,molecule,product,bond dissociation enthalpy (kJ/mol)
acetamido,CC(=O)NCOC(=O)C(N)S(C)(=O)=O,CC(=O)NCO[C]=O + CS(=O)(=O)[CH]N,336.2
chloro,CS(=O)(=O)C(N)C(=O)OCCl,CS(=O)(=O)[CH]N + O=[C]OCCl,338.2
methyl,CCOC(=O)C(N)S(C)(=O)=O,CCO[C]=O + CS(=O)(=O)[CH]N,339.5
trifluoromethyl,CS(=O)(=O)C(N)C(=O)OCC(F)(F)F,CS(=O)(=O)[CH]N + O=[C]OCC(F)(F)F,340.5
hydroxymethyl,CS(=O)(=O)C(N)C(=O)OCCO,CS(=O)(=O)[CH]N + O=[C]OCCO,341.5
mercapto,CS(=O)(=O)C(N)C(=O)OCS,CS(=O)(=O)[CH]N + O=[C]OCS,341.7
ethyl,CCCOC(=O)C(N)S(C)(=O)=O,CCCO[C]=O + CS(=O)(=O)[CH]N,341.9
acetoxy,CC(=O)OCOC(=O)C(N)S(C)(=O)=O,CC(=O)OCO[C]=O + CS(=O)(=O)[CH]N,345.1
formyl,CS(=O)(=O)C(N)C(=O)OCC=O,CS(=O)(=O)[CH]N + O=[C]OCC=O,345.8
carboxy,CS(=O)(=O)C(N)C(=O)OCC(=O)O,CS(=O)(=O)[CH]N + O=[C]OCC(=O)O,348.0
methylsulfonyl,CS(=O)(=O)COC(=O)C(N)S(C)(=O)=O,CS(=O)(=O)CO[C]=O + CS(=O)(=O)[CH]N,353.0
carbamoyl,CS(=O)(=O)C(N)C(=O)OCC(N)=O,CS(=O)(=O)[CH]N + NC(=O)CO[C]=O,354.3